## Reaction enthalpies from bond strengths, computed (gas phase, 298.15 K, bond dissociation enthalpies in kJ/mol, from a machine-learned potential, ±3 kJ/mol)

CC(=O)c1cccc2ccc(C(C)(C)C)cc12 + Cl → CCl + CC(C)(C)c1ccc2cccc(C=O)c2c1
Broken: C-C in CC(=O)c1cccc2ccc(C(C)(C)C)cc12 343, Cl-H in Cl 431
Formed: C-Cl in CCl 350, C-H in CC(C)(C)c1ccc2cccc(C=O)c2c1 377
ΔH = 774 - 727 = 47 kJ/mol

C=CCC(CC1CCC1)(OC)OC + CCl → C=CCC + COC(Cl)(CC1CCC1)OC
Broken: C-C in C=CCC(CC1CCC1)(OC)OC 305, C-Cl in CCl 350
Formed: C-C in C=CCC 314, C-Cl in COC(Cl)(CC1CCC1)OC 361
ΔH = 655 - 675 = -20 kJ/mol

C=Cc1cccc(C(=O)OCOC)c1 + [H][H] → COCO + C=Cc1cccc(C=O)c1
Broken: O-C in C=Cc1cccc(C(=O)OCOC)c1 407, H-H in [H][H] 435
Formed: O-H in COCO 439, C-H in C=Cc1cccc(C=O)c1 381
ΔH = 842 - 820 = 22 kJ/mol